# Computed enthalpies of isomers (isolated molecules, 298.15 K, ±1 kJ/mol)

## C9H15F3N2O2

isomer	relative enthalpy (kJ/mol)
CC[C@@H]1CC[C@@](NN)(C(F)(F)F)O[C@@H]1C=O	0
CC[C@@H]1CC[C@@](NN)(C(F)(F)F)O[C@H]1C=O	1
CC[C@@H]1CC[C@](NN)(C(F)(F)F)O[C@@H]1C=O	3
CC[C@@H]1CC[C@](NN)(C(F)(F)F)O[C@H]1C=O	6

## C9H16O3S

isomer	relative enthalpy (kJ/mol)
CS(=O)(=O)[C@@H]1CC[C@H]2CCCO[C@H]21	0
CS(=O)(=O)[C@@H]1CC[C@@H]2CCCO[C@H]21	2
CS(=O)(=O)[C@@H]1CC[C@@H]2CCCO[C@@H]21	7
CS(=O)(=O)[C@@H]1CC[C@H]2CCCO[C@@H]21	10

## C6H13N3O4

isomer	relative enthalpy (kJ/mol)
NNCO[C@@H]1[C@@H](O)NC[C@H]1C(=O)O	0
NNCO[C@H]1[C@@H](C(=O)O)CN[C@@H]1O	0
NNCO[C@@H]1[C@@H](C(=O)O)CN[C@@H]1O	2
NNCO[C@@H]1[C@H](O)NC[C@@H]1C(=O)O	6

## C17H28N2OS

isomer	relative enthalpy (kJ/mol)
C[C@@H](N)CO[C@@]1(C(C)(C)C)CCC[C@H]1Sc1ccccn1	0
C[C@@H](N)CO[C@]1(C(C)(C)C)CCC[C@@H]1Sc1ccccn1	2
C[C@@H](N)CO[C@]1(C(C)(C)C)CCC[C@H]1Sc1ccccn1	12
C[C@@H](N)CO[C@@]1(C(C)(C)C)CCC[C@@H]1Sc1ccccn1	15

## C11H19N

isomer	relative enthalpy (kJ/mol)
CC#CCN(C)/C=C/C(C)(C)C	0
CC#CCN(C)/C=C\C(C)(C)C	26

## C4H6N4O

isomer	relative enthalpy (kJ/mol)
Nc1nccc(NO)n1	0
Cc1n[nH]c(/C=N/O)n1	61